**Deprotonation enthalpy by substituent (calculated, isolated molecules, 298.15 K, from a machine-learned potential, ±2 kJ/mol)**

substituent: molecule; product; deprotonation enthalpy (kJ/mol)
- nitro: CN(C[N+](=O)[O-])C(=O)CO; CN([CH-][N+](=O)[O-])C(=O)CO; 1422.0
- formyl: CN(CC=O)C(=O)CO; CN([CH-]C=O)C(=O)CO; 1433.9
- acetyl: CC(=O)CN(C)C(=O)CO; CC(=O)[CH-]N(C)C(=O)CO; 1450.9
- carboxy: CN(CC(=O)O)C(=O)CO; CN([CH-]C(=O)O)C(=O)CO; 1458.5
- cyano: CN(CC#N)C(=O)CO; CN([CH-]C#N)C(=O)CO; 1468.9
- methylsulfonyl: CN(CS(C)(=O)=O)C(=O)CO; CN([CH-]S(C)(=O)=O)C(=O)CO; 1469.0
- methoxycarbonyl: COC(=O)CN(C)C(=O)CO; COC(=O)[CH-]N(C)C(=O)CO; 1471.7
- carbamoyl: CN(CC(N)=O)C(=O)CO; CN([CH-]C(N)=O)C(=O)CO; 1489.6